# Calculated electron affinities of radicals (isolated molecules, 298.15 K, machine-learned potential, ±2 kJ/mol)

radical: anion | electron affinity (kJ/mol)
O=C(O)[C]1CC(Br)C(=O)O1: O=C(O)[C-]1CC(Br)C(=O)O1 | 211
[O]C(=O)C1CC(Br)C(=O)O1: O=C1OC(C(=O)[O-])CC1Br | 422
O=C1OC(C(=O)O)C[C]1Br: O=C1OC(C(=O)O)C[C-]1Br | 260